# Calculated reaction energies (isolated molecules, 298.15 K, ±3 kJ/mol)

reaction,type,reaction enthalpy (kJ/mol)
CSC1NCCCS1 + hydrogen peroxide (OO) = CSC1NCCCS1=O + water (O),oxidation of the sulfur atom with hydrogen peroxide,-222.2
CSC1NCCCS1 + chlorine (ClCl) = ClCSC1NCCCS1 + hydrogen chloride (Cl),chlorination of a saturated carbon,-121.1
CSC1NCCCS1 + chlorine (ClCl) = CSC1NC(Cl)CCS1 + hydrogen chloride (Cl),chlorination of a saturated carbon,-149.3
CSC1NCCCS1 + hydrogen peroxide (OO) = CS(=O)C1NCCCS1 + water (O),oxidation of the sulfur atom with hydrogen peroxide,-219.8
CSC1SCCCS1 + hydrogen peroxide (OO) = CSC1SCCCS1=O + water (O),oxidation of the sulfur atom with hydrogen peroxide,-224.4
CSC1SCCCS1 + chlorine (ClCl) = ClCSC1SCCCS1 + hydrogen chloride (Cl),chlorination of a saturated carbon,-115.1
CSC1SCCCS1 + hydrogen peroxide (OO) = CS(=O)C1SCCCS1 + water (O),oxidation of the sulfur atom with hydrogen peroxide,-206.7
CSC1SCCCS1 + chlorine (ClCl) = CSC1SCCC(Cl)S1 + hydrogen chloride (Cl),chlorination of a saturated carbon,-123.1
CSCC1CC1S + methane (C) = CC1CC1S + dimethyl sulfide (CSC),exchange of groups with methane,15.7
CSCC1CC1S + hydrogen ([H][H]) = CSCCC(C)S,opening of the three-membered ring with hydrogen,-152.6
CSCC1CC1S + chlorine (ClCl) = CSC(Cl)C1CC1S + hydrogen chloride (Cl),chlorination of a saturated carbon,-126.4
CSCC1CC1S + hydrogen peroxide (OO) = CS(=O)CC1CC1S + water (O),oxidation of the sulfur atom with hydrogen peroxide,-220.3